## Binding of pairs of molecules, computed (gas phase, best geometry found, against the relaxed molecules far apart, ±0.1 kcal/mol)

pair: binding energy (kcal/mol) | closest contact
CN(C)CS with trimethylamine, CN(C)C: 3.1 | H···N 2.10 Å
CC(=C=O)CCl with pyrrole, c1cc[nH]c1: 6.5 | H···N 2.54 Å